**Enthalpies of homolysis (computed, gas phase, 298.15 K, some bonds left out, machine-learned potential, ±1.9 kJ/mol)**

O=CC=CN[N+](=O)[O-]:

| bond | radicals formed | enthalpy of homolysis (kJ/mol) |
| --- | --- | --- |
| C-C | [CH]=O (formyl radical) + [CH]=CN[N+](=O)[O-] | 434.2 |
| C-N | [CH]=CC=O + [NH][N+](=O)[O-] | 455.7 |
| C-H | O=[C]C=CN[N+](=O)[O-] + [H] (hydrogen atom) | 389.5 |
| C-H | O=C[C]=CN[N+](=O)[O-] + [H] (hydrogen atom) | 485.0 |
| C-H | O=CC=[C]N[N+](=O)[O-] + [H] (hydrogen atom) | 475.3 |
| N-H | O=CC=C[N][N+](=O)[O-] + [H] (hydrogen atom) | 395.6 |
| N-N | [NH]C=CC=O + O=[N+][O-] | 160.6 |

O=CC=CO:

| bond | radicals formed | enthalpy of homolysis (kJ/mol) |
| --- | --- | --- |
| C-C | [CH]=O (formyl radical) + [CH]=CO | 447.7 |
| C-O | [CH]=CC=O + [OH] (hydroxyl radical) | 498.0 |
| C-H | O=[C]C=CO + [H] (hydrogen atom) | 390.5 |
| C-H | O=C[C]=CO + [H] (hydrogen atom) | 489.9 |
| O-H | [O]C=CC=O + [H] (hydrogen atom) | 394.2 |

O=CC=COS(=O)(=O)O:

| bond | radicals formed | enthalpy of homolysis (kJ/mol) |
| --- | --- | --- |
| C-C | [CH]=O (formyl radical) + [CH]=COS(=O)(=O)O | 417.0 |
| C-O | [CH]=CC=O + [O]S(=O)(=O)O | 421.3 |
| O-S | [O]C=CC=O + O=[S](=O)O | 247.5 |
| O-S | O=CC=CO[S](=O)=O + [OH] (hydroxyl radical) | 390.0 |
| C-H | O=[C]C=COS(=O)(=O)O + [H] (hydrogen atom) | 380.4 |
| C-H | O=C[C]=COS(=O)(=O)O + [H] (hydrogen atom) | 458.3 |
| C-H | O=CC=[C]OS(=O)(=O)O + [H] (hydrogen atom) | 448.6 |
| O-H | [O]S(=O)(=O)OC=CC=O + [H] (hydrogen atom) | 464.4 |